Deprotonation enthalpies of C#CCOC(=O)c1cccc(C(F)(F)F)c1 (calculated, isolated molecules, 298.15 K, from a machine-learned potential, ±0.03 eV)

ion formed: atom | deprotonation enthalpy (eV)
- [C-]#CCOC(=O)c1cccc(C(F)(F)F)c1: C | 15.888